## Computed conformers (gas phase, atoms numbered as in the SMILES, hydrogens last, ±0.004 eV)

### O=C(CNO)[C@@H]1C[C@@H]2S[C@@H](F)C[C@H]2N1

{"conformer": "1", "shape": "O1-C2-C3-N4 -37°; C2-C3-N4-O5 -63°; C3-N4-O5-H18 -128°; O1-C2-C6-C7 114°", "relative_energy_ev": 0.000}
{"conformer": "2", "shape": "O1-C2-C3-N4 29°; C2-C3-N4-O5 65°; C3-N4-O5-H18 126°; O1-C2-C6-C7 119°", "relative_energy_ev": 0.026}
{"conformer": "3", "shape": "O1-C2-C3-N4 154°; C2-C3-N4-O5 -77°; C3-N4-O5-H18 134°; O1-C2-C6-C7 116°; hydrogen bond N14-H···O1 2.21 Å", "relative_energy_ev": 0.045}
{"conformer": "4", "shape": "O1-C2-C3-N4 -25°; C2-C3-N4-O5 157°; C3-N4-O5-H18 126°; O1-C2-C6-C7 111°", "relative_energy_ev": 0.049}
{"conformer": "5", "shape": "O1-C2-C3-N4 -10°; C2-C3-N4-O5 74°; C3-N4-O5-H18 -97°; O1-C2-C6-C7 112°; hydrogen bond N14-H···O1 2.23 Å", "relative_energy_ev": 0.053}

### O=C(CNO)[C@@H]1C[C@@H]2S[C@H](F)C[C@@H]2N1

{"conformer": "1", "shape": "O1-C2-C3-N4 28°; C2-C3-N4-O5 66°; C3-N4-O5-H18 127°; O1-C2-C6-C7 134°; hydrogen bond N14-H···O1 2.16 Å", "relative_energy_ev": 0.000}
{"conformer": "2", "shape": "O1-C2-C3-N4 -9°; C2-C3-N4-O5 -59°; C3-N4-O5-H18 66°; O1-C2-C6-C7 97°; hydrogen bond O5-H···O1 2.13 Å", "relative_energy_ev": 0.021}
{"conformer": "3", "shape": "O1-C2-C3-N4 -1°; C2-C3-N4-O5 -71°; C3-N4-O5-H18 99°; O1-C2-C6-C7 90°", "relative_energy_ev": 0.027}
{"conformer": "4", "shape": "O1-C2-C3-N4 -24°; C2-C3-N4-O5 155°; C3-N4-O5-H18 127°; O1-C2-C6-C7 105°", "relative_energy_ev": 0.030}
{"conformer": "5", "shape": "O1-C2-C3-N4 6°; C2-C3-N4-O5 -72°; C3-N4-O5-H18 97°; O1-C2-C6-C7 -10°", "relative_energy_ev": 0.043}

### O=C(CNO)[C@@H]1C[C@@H]2S[C@H](F)C[C@H]2N1

{"conformer": "1", "shape": "O1-C2-C3-N4 -36°; C2-C3-N4-O5 -63°; C3-N4-O5-H18 -127°; O1-C2-C6-C7 114°", "relative_energy_ev": 0.000}
{"conformer": "2", "shape": "O1-C2-C3-N4 -34°; C2-C3-N4-O5 -63°; C3-N4-O5-H18 -127°; O1-C2-C6-C7 113°; hydrogen bond N14-H···O1 2.24 Å", "relative_energy_ev": 0.001}
{"conformer": "3", "shape": "O1-C2-C3-N4 30°; C2-C3-N4-O5 65°; C3-N4-O5-H18 127°; O1-C2-C6-C7 122°; hydrogen bond N14-H···O1 2.22 Å", "relative_energy_ev": 0.019}
{"conformer": "4", "shape": "O1-C2-C3-N4 -26°; C2-C3-N4-O5 157°; C3-N4-O5-H18 127°; O1-C2-C6-C7 111°", "relative_energy_ev": 0.046}
{"conformer": "5", "shape": "O1-C2-C3-N4 -9°; C2-C3-N4-O5 74°; C3-N4-O5-H18 -97°; O1-C2-C6-C7 114°; hydrogen bond N14-H···O1 2.22 Å", "relative_energy_ev": 0.050}

### O=C(CNO)[C@@H]1C[C@H]2S[C@@H](F)C[C@@H]2N1

{"conformer": "1", "shape": "O1-C2-C3-N4 -28°; C2-C3-N4-O5 157°; C3-N4-O5-H18 126°; O1-C2-C6-C7 100°; hydrogen bond N14-H···O1 2.17 Å", "relative_energy_ev": 0.000}
{"conformer": "2", "shape": "O1-C2-C3-N4 34°; C2-C3-N4-O5 64°; C3-N4-O5-H18 127°; O1-C2-C6-C7 112°; hydrogen bond N14-H···O1 2.15 Å", "relative_energy_ev": 0.005}
{"conformer": "3", "shape": "O1-C2-C3-N4 -5°; C2-C3-N4-O5 -71°; C3-N4-O5-H18 105°; O1-C2-C6-C7 96°; hydrogen bond N14-H···O1 2.17 Å", "relative_energy_ev": 0.011}
{"conformer": "4", "shape": "O1-C2-C3-N4 -15°; C2-C3-N4-O5 74°; C3-N4-O5-H18 -93°; O1-C2-C6-C7 97°; hydrogen bond N14-H···O1 2.17 Å", "relative_energy_ev": 0.012}
{"conformer": "5", "shape": "O1-C2-C3-N4 -10°; C2-C3-N4-O5 -59°; C3-N4-O5-H18 66°; O1-C2-C6-C7 98°; hydrogen bond O5-H···O1 2.15 Å; hydrogen bond N14-H···O1 2.19 Å", "relative_energy_ev": 0.020}

### CN(C)/C=C/C=C/N

{"conformer": "1", "shape": "C1-N2-C4-C5 144°; C4-C5-C6-C7 -180°; C6-C7-N8-H19 -18°", "relative_energy_ev": 0.000}
{"conformer": "2", "shape": "C1-N2-C4-C5 -144°; C4-C5-C6-C7 36°; C6-C7-N8-H19 -142°", "relative_energy_ev": 0.082}
{"conformer": "3", "shape": "C1-N2-C4-C5 11°; C4-C5-C6-C7 43°; C6-C7-N8-H19 152°", "relative_energy_ev": 0.141}

### CN(C)/C=C\C=C/N

{"conformer": "1", "shape": "C1-N2-C4-C5 -56°; C4-C5-C6-C7 -34°; C6-C7-N8-H19 26°", "relative_energy_ev": 0.000}
{"conformer": "2", "shape": "C1-N2-C4-C5 150°; C4-C5-C6-C7 166°; C6-C7-N8-H19 -28°", "relative_energy_ev": 0.148}